Bond lengths and angles of O=Cc1ncncc1/N=C/c1cc(Cl)c(S)c(O)c1[N+](=O)[O-] (computed, isolated molecules, atoms numbered as in the SMILES, hydrogens last)

bond	length (Å)
O1=C2	1.208
C2-C3	1.494
C3:N4	1.342
N4:C5	1.324
C5:N6	1.339
N6:C7	1.325
C7:C8	1.400
C8-N9	1.399
N9=C10	1.273
C10-C11	1.474
C11:C12	1.382
C12:C13	1.391
C13-Cl14	1.719
C13:C15	1.390
C15-S16	1.748
C15:C17	1.410
C17-O18	1.337
C17:C19	1.403
C19-N20	1.450
N20=O21	1.240
N20-O22	1.217
C8:C3	1.396
C19:C11	1.408

angle	value (degrees)
O1-C2-C3	125.7
C2-C3-N4	113.1
C2-C3-C8	125.5
N4-C3-C8	121.4
C3-N4-C5	117.3
N4-C5-N6	126.3
C5-N6-C7	116.2
N6-C7-C8	122.9
C7-C8-N9	118.9
C7-C8-C3	115.9
N9-C8-C3	125.1
C8-N9-C10	118.2
N9-C10-C11	119.6
C10-C11-C12	117.3